# Bond dissociation enthalpy by substituent, calculated (gas phase, 298.15 K, machine-learned potential, ±1.8 kJ/mol)

substituent: molecule; product; bond dissociation enthalpy (kJ/mol)
aminomethyl: aminomethylcyclopentane (NCC1CCCC1); NC[C]1CCCC1 + [H]; 398.7
hydroxy: hydroxycyclopentane (OC1CCCC1); O[C]1CCCC1 + [H]; 392.1
amino: aminocyclopentane (NC1CCCC1); N[C]1CCCC1 + [H]; 378.0
carbamoyl: carbamoylcyclopentane (NC(=O)C1CCCC1); NC(=O)[C]1CCCC1 + [H]; 373.7
cyclopropyl: cyclopropylcyclopentane (C1CCC(C2CC2)C1); C1CC[C](C2CC2)C1 + [H]; 388.5
benzyl: benzylcyclopentane (c1ccc(CC2CCCC2)cc1); c1ccc(C[C]2CCCC2)cc1 + [H]; 397.0
chloro: chlorocyclopentane (ClC1CCCC1); Cl[C]1CCCC1 + [H]; 398.5
H: cyclopentane (C1CCCC1); [CH]1CCCC1 + [H]; 402.0